## Computed geometry (isolated molecules, Å, at the energy minimum)

43
C16H24N2S
C -3.3866 1.1495 2.7710
H 2.2784 -0.9046 -3.0504
H -0.0887 -2.4826 -2.4250
H 4.3300 0.2796 0.9778
H -1.1710 -0.3793 -1.1717
C -0.5067 0.1775 -1.8372
H -1.9448 2.0999 4.2321
C -2.0472 -0.9699 1.4483
H 1.4325 1.0669 -1.8016
C 1.7204 -1.5655 -2.3805
H -3.9664 0.7890 3.6184
C 0.1322 -1.9585 0.8767
N 0.4315 -1.8255 -2.9952
C -0.3393 -0.5986 -3.1440
H 3.5370 0.0562 -1.3589
C -2.0998 1.9819 3.1616
N -0.6621 -0.8877 1.3496
H 2.7614 1.0542 0.8100
H -2.0414 2.9573 2.6805
C 1.6553 -0.8930 -0.9895
C 1.0948 -1.9328 -0.0511
C -1.7423 2.3560 -0.6179
C -0.1857 0.2412 2.0094
H -1.3153 -0.8382 -3.5639
H -2.3390 3.2534 -0.7669
C -2.4358 0.1404 2.1470
H 0.7035 0.9129 -0.2124
H -0.8502 2.6134 -0.0518
H 2.2763 -2.5028 -2.3107
H 0.8729 0.4143 2.0681
C 3.1057 -0.5781 -0.5798
C 0.8442 0.4006 -1.1614
H 2.8884 -0.5344 1.5758
H -4.0500 1.6598 2.0743
H -2.3237 1.6210 -0.0650
C 3.2763 0.0942 0.7743
C -1.2932 0.8800 2.4943
H -0.0911 -2.9045 1.3557
H 3.6739 -1.5132 -0.5916
H -2.5638 -1.8010 1.0000
H 0.1819 0.0346 -3.8689
H 1.5834 -2.8976 -0.1709
S -1.3358 1.7341 -2.2585

Structure: CC[C@]1(/C=C\n2cc3c(c2)CC3)CNC[C@H](SC)C1

43
C16H24N2S
H 1.5176 -1.9989 -0.8405
H 3.3909 -0.4358 2.1617
H -3.2414 0.3320 -1.2673
N -0.3810 -2.8388 -1.3258
H -3.4925 -1.8312 -0.7214
H 2.9414 -0.7633 0.4836
C -1.5917 -0.8766 -0.4801
C 2.7080 3.2832 0.8625
H -3.6975 -0.1998 1.2361
H -0.0758 -3.3390 -2.1490
S 1.5223 -1.8480 2.1295
H -2.6860 -1.2833 2.1850
C 3.2258 2.6642 -0.4977
C -2.2122 0.4259 -0.9314
C -1.7298 1.6688 -1.0078
H 1.1905 -3.6171 -0.1929
H -2.3598 -2.7683 0.2133
H 2.8662 4.3562 0.9525
C 2.5543 -0.5220 1.4712
C 1.7746 2.3167 -0.7886
H 0.5751 1.3372 -2.4377
C -3.3754 -1.2366 1.3428
H -1.7485 -1.7499 -2.4587
C -2.7340 -1.7576 0.0635
C -0.0455 2.7099 0.4862
C 0.7038 1.8184 -1.4844
C -0.4731 -0.6945 0.5630
C 0.7406 -2.6503 -0.4111
H -4.2494 -1.8324 1.6016
C 1.3157 2.8616 0.4202
H -0.8009 2.9525 1.2127
H 2.0202 0.4244 1.4379
C -0.9741 -1.5665 -1.7114
H -0.8630 -0.2456 1.4764
H 3.0903 2.7890 1.7545
H 3.8945 1.8133 -0.3739
H 3.6840 3.3849 -1.1724
C 0.2257 -2.0142 0.8737
H 0.2724 -0.0088 0.1632
H -0.4704 -2.7118 1.3447
N -0.4038 2.0623 -0.6851
H -0.2341 -0.8804 -2.1494
H -2.3738 2.4701 -1.3491

Structure: CC[C@]1(/C=C\n2cc3c(c2)CC3)CNC[C@@H](SC)C1

18
C5H10O2S
H 0.7193 -1.3140 1.3737
C -1.4046 -0.5182 -0.2258
C 0.5573 -0.0272 -1.7825
H -0.6060 1.4137 -0.7384
S -1.6729 -0.4524 1.5852
O 1.0319 -1.3549 -1.7158
H -1.1755 -1.5438 -0.5042
H 1.4952 -1.4333 -0.8745
H 0.0785 0.6425 2.8229
H 1.3710 1.2943 0.6380
H -0.0870 0.0245 -2.6598
C 0.6233 0.5054 0.7229
H -0.7648 1.7952 1.7641
C -0.2244 0.4063 -0.5460
H 1.3833 0.6754 -1.9394
H -2.3087 -0.2051 -0.7416
O 1.3483 -0.6944 0.9814
C -0.3642 0.7861 1.8400

Structure: OC[C@H]1CSC[C@H]1O

18
C5H10O2S
H -0.9162 2.3052 0.2665
H 1.3207 -2.7053 0.0897
O -0.6103 -1.3922 -1.4531
C 1.0842 0.6631 1.1528
H -1.6429 0.8557 0.9876
C 1.3626 -1.6456 -0.1477
S 2.2273 -0.7622 1.1814
H 1.8716 -1.5099 -1.0999
O -1.9024 1.0530 -1.0652
C 0.1838 0.4834 -0.0642
H 1.6566 1.5862 1.1044
H -1.3239 -0.7663 -1.6193
H 0.6929 0.8450 -0.9616
C -0.0190 -1.0223 -0.2274
H 0.4994 0.6653 2.0731
H -0.6220 -1.3816 0.6184
C -1.1145 1.2420 0.1103
H -2.7480 1.4866 -0.9459

Structure: OC[C@H]1CSC[C@@H]1O

29
C11H16O2
H 0.2611 2.2235 1.7765
H -2.6166 -4.3569 -1.5958
H -0.9871 -3.0839 -2.9579
O 1.2830 2.6296 0.0320
H 1.9583 -1.3039 0.4873
C 0.0924 -0.2333 0.5888
H -2.9768 -3.7382 0.7755
H 2.1474 3.6380 1.6207
C -2.2713 -3.1856 0.1706
H -1.6030 1.0602 0.3967
C 0.0663 2.3418 0.7025
C 1.9194 3.7722 0.5595
C -2.0695 -3.5332 -1.1596
O 1.9955 0.1119 -0.9533
H 1.9254 1.0734 -0.9615
C -0.4476 -1.7563 -1.3667
H -0.0457 -0.3013 1.6737
H -1.7184 -1.8631 1.7663
C -1.5611 -2.1265 0.7275
H -0.6166 3.1893 0.5785
C -1.1539 -2.8165 -1.9236
C -0.6427 -1.3995 -0.0293
H 0.2697 -1.2069 -1.9598
C 1.6077 -0.2816 0.3494
C -0.5466 1.0834 0.1231
H 1.2885 4.6576 0.4434
H 2.1058 0.3469 1.0933
H 2.8441 3.9140 0.0084
H -0.5078 1.1450 -0.9661

Structure: COCC[C@H](CO)c1ccccc1